Relaxed molecules, calculated positions (Å). Atoms in no particular order

19
C7H9NO2
H 0.711 2.109 0.585
O -1.689 3.279 0.372
O -0.410 -2.647 -0.106
C -1.223 2.171 -0.413
H 1.477 -3.113 -0.952
H -0.172 4.048 -0.898
C 0.232 -3.567 0.794
H 0.113 -4.612 0.543
H -1.838 3.884 -1.660
H 0.143 -3.305 1.841
C -1.132 3.547 -0.911
C -0.034 1.482 0.105
H -2.013 1.539 -0.802
N 1.792 -1.645 0.493
H 2.072 0.276 0.985
C 1.022 -2.692 -0.063
C 1.387 -0.435 0.524
C 0.152 0.158 0.011
H -0.591 -0.477 -0.446

SMILES: C(/C=C/[C@@H]1CO1)=N/[C@H]1CO1

24
C9H14O
C 1.352 -1.541 -0.140
C 0.716 0.496 0.935
H -3.027 2.186 -0.584
C 0.949 -0.588 -1.264
H 2.414 -1.442 0.094
H -3.678 0.538 -0.725
H 0.014 -0.928 -1.710
H 1.677 0.766 1.376
H -2.944 1.330 -2.138
C 0.937 -1.572 2.338
O -1.661 0.633 -0.668
C 0.534 -1.026 1.049
H -0.518 -1.258 0.873
H 1.529 1.468 -0.826
C -2.888 1.207 -1.052
H 1.597 -2.408 4.340
H -0.558 1.575 -2.133
C -0.567 1.443 -1.043
C 0.716 0.782 -0.582
H 1.695 -0.532 -2.056
H 1.154 -2.587 -0.366
H -0.670 2.435 -0.587
H -0.064 1.041 1.464
C 1.292 -2.015 3.403

SMILES: C#C[C@@H]1CC[C@@H](COC)C1

12
C4H5ClOSi
C -0.573 0.189 1.010
C 0.032 0.240 -0.210
Si 0.248 1.591 -1.459
H -0.388 1.223 -2.736
H -0.403 2.786 -0.892
C -0.419 -1.139 1.515
Cl 0.823 -3.399 0.465
O 0.563 -1.006 -0.495
C 0.274 -1.798 0.555
H -1.073 1.010 1.495
H -0.764 -1.549 2.446
H 1.679 1.854 -1.693

SMILES: [SiH3]c1ccc(Cl)o1

30
C13H15ClO
C 1.107 -2.453 0.535
C 0.063 0.426 1.098
H -1.227 1.262 -2.397
C 0.410 -0.942 -1.494
C -0.425 0.915 -3.052
O 1.737 0.958 -2.053
H 0.974 -1.687 2.666
C -2.281 0.533 1.728
Cl -3.829 2.722 1.394
H -0.065 1.744 -3.653
H 2.394 -1.255 -0.758
H -0.840 0.134 -3.688
H -1.271 3.494 0.427
H 0.043 -2.691 0.573
C -2.338 1.845 1.284
H -1.051 -1.187 1.988
H 2.602 -1.754 1.977
C -0.026 1.753 0.669
H 1.662 -3.364 0.327
C 1.376 -1.233 -0.371
H 0.850 2.232 0.251
C -1.214 2.467 0.757
C 1.354 -0.318 0.903
C 1.549 -1.603 1.745
H 0.458 -1.731 -2.254
H -0.623 -0.935 -1.134
C -1.082 -0.166 1.634
C 0.685 0.372 -2.193
H 2.175 0.394 0.937
H -3.162 0.067 2.145

SMILES: CC(=O)C[C@@H]1CC[C@@H]1c1ccc(Cl)cc1

15
C4H4O6S
H -0.300 -1.789 2.539
C -0.028 0.803 -1.420
O 0.819 1.721 0.595
C 0.453 -0.572 -0.937
C 0.333 -1.382 1.753
O -1.699 -0.323 0.474
H 1.171 -2.045 1.553
O -0.993 -2.649 -0.104
S -0.678 -1.321 0.316
O -0.533 0.990 -2.493
C 0.231 1.934 -0.429
H 0.655 -0.373 1.990
O 1.438 -1.112 -1.337
H -0.645 3.002 -1.683
O -0.221 3.115 -0.817

SMILES: CS(=O)(=O)C(=O)C(=O)C(=O)O

27
C9H16O2
H 0.404 -3.440 -4.072
C 0.438 0.421 0.870
C -0.678 1.299 1.368
O 0.989 -1.078 -3.259
H -0.817 0.192 3.235
C -1.616 1.734 0.250
H -1.931 -0.367 1.983
C 0.992 -2.064 -2.567
H 0.490 3.129 1.297
H 2.436 -1.048 0.105
H -2.413 2.358 0.657
H 1.112 0.060 1.645
C 0.525 -3.423 -2.995
H -0.430 -3.633 -2.518
H -2.076 0.874 -0.237
C -1.468 0.516 2.422
H -0.838 3.161 2.465
C -0.059 2.536 2.028
H 1.231 -4.186 -2.675
C 0.678 0.061 -0.391
H 2.457 -0.319 -1.521
C 1.837 -0.800 -0.766
O 1.404 -2.077 -1.288
H -1.088 2.315 -0.507
H 0.042 0.388 -1.202
H -2.253 1.143 2.847
H 0.631 2.248 2.822

SMILES: CC(=O)OC/C=C/C(C)(C)C